A distorted molecule, calculated positions (Å) and forces (kcal/mol/Å, ±0.2). Atoms in the order of the SMILES, hydrogens last

## C[Si](C)(C)c1ccc(C#N)o1

Energy above the relaxed shape: 92.4 kcal/mol

atom x y z Fx Fy Fz
C1 1.711 -1.173 1.472 30.0 16.5 44.1
Si2 0.233 -1.023 0.373 -37.0 -21.1 7.5
C3 0.362 -2.110 -1.108 92.1 57.7 -24.4
C4 -1.464 -1.544 1.264 267.0 -87.8 113.7
C5 0.125 0.740 -0.191 -18.1 -47.8 7.2
C6 0.679 1.906 0.217 132.3 -120.7 94.6
C7 0.081 2.835 -0.374 -121.3 281.6 -142.5
C8 -1.001 2.328 -1.084 -15.4 41.0 -37.2
C9 -2.049 2.906 -1.966 198.0 -113.3 153.9
N10 -2.823 3.416 -2.539 -159.7 101.9 -121.1
O11 -0.935 1.020 -1.017 -1.9 -36.6 13.4
H12 1.695 -0.500 2.418 -8.9 -26.3 -31.8
H13 2.630 -0.785 0.969 -14.9 -12.7 0.9
H14 1.918 -2.220 1.833 -5.6 23.4 -10.5
H15 1.318 -1.729 -1.744 -42.3 -21.5 34.2
H16 -0.407 -1.907 -1.779 -38.8 -5.8 -23.1
H17 0.552 -3.108 -0.851 -3.5 -34.3 1.6
H18 -1.304 -1.046 2.158 -27.5 36.3 39.5
H19 -1.154 -2.683 1.690 -25.1 59.6 -36.0
H20 -2.191 -1.536 0.706 -181.6 8.5 -117.6
H21 1.579 2.017 0.825 -10.7 -7.6 -3.2
H22 0.283 4.088 -0.639 -7.0 -90.8 36.7